**Bond dissociation enthalpy by substituent, computed (gas phase, 298.15 K, ±0.6 kcal/mol)**

substituent: molecule | product | bond dissociation enthalpy (kcal/mol)
- methoxy: COCOC(=O)c1cccc(CO)c1 | COCO[C]=O + OCc1c[c]ccc1 | 106.2
- methylthio: CSCOC(=O)c1cccc(CO)c1 | CSCO[C]=O + OCc1c[c]ccc1 | 107.0
- cyclopropyl: O=C(OCC1CC1)c1cccc(CO)c1 | O=[C]OCC1CC1 + OCc1c[c]ccc1 | 107.2
- methyl: CCOC(=O)c1cccc(CO)c1 | CCO[C]=O + OCc1c[c]ccc1 | 107.4
- fluoro: O=C(OCF)c1cccc(CO)c1 | O=[C]OCF + OCc1c[c]ccc1 | 107.4
- tert-butyl: CC(C)(C)COC(=O)c1cccc(CO)c1 | CC(C)(C)CO[C]=O + OCc1c[c]ccc1 | 107.5
- hydroxymethyl: O=C(OCCO)c1cccc(CO)c1 | O=[C]OCCO + OCc1c[c]ccc1 | 107.6
- H: COC(=O)c1cccc(CO)c1 | CO[C]=O + OCc1c[c]ccc1 | 107.7
- acetoxy: CC(=O)OCOC(=O)c1cccc(CO)c1 | CC(=O)OCO[C]=O + OCc1c[c]ccc1 | 108.1
- ethynyl: C#CCOC(=O)c1cccc(CO)c1 | C#CCO[C]=O + OCc1c[c]ccc1 | 108.3
- acetamido: CC(=O)NCOC(=O)c1cccc(CO)c1 | CC(=O)NCO[C]=O + OCc1c[c]ccc1 | 108.5
- hydroxy: O=C(OCO)c1cccc(CO)c1 | O=[C]OCO + OCc1c[c]ccc1 | 108.7